## Conformers (computed, isolated molecules, atoms numbered as in the SMILES, hydrogens last, from a machine-learned potential, ±0.004 eV)

### COC(=O)CC(=O)/C=C\[S@](C)=O

conformer: shape | energy above the lowest (eV)
1: C1-O2-C3-O4 0°; O2-C3-C5-C6 -169°; C3-C5-C6-O7 117°; C5-C6-C8-C9 -160°; C8-C9-S10-C11 -90° | 0.000
2: C1-O2-C3-O4 1°; O2-C3-C5-C6 93°; C3-C5-C6-O7 -133°; C5-C6-C8-C9 -164°; C8-C9-S10-C11 -91° | 0.009
3: C1-O2-C3-O4 0°; O2-C3-C5-C6 150°; C3-C5-C6-O7 -120°; C5-C6-C8-C9 -169°; C8-C9-S10-C11 -89° | 0.024
4: C1-O2-C3-O4 1°; O2-C3-C5-C6 -60°; C3-C5-C6-O7 126°; C5-C6-C8-C9 -166°; C8-C9-S10-C11 -87° | 0.026
5: C1-O2-C3-O4 -1°; O2-C3-C5-C6 -35°; C3-C5-C6-O7 -99°; C5-C6-C8-C9 -165°; C8-C9-S10-C11 -91° | 0.045

### CSC[C@H](N)CC(C)(C)C

1: C1-S2-C3-C4 -70°; S2-C3-C4-N5 -57°; C3-C4-N5-H17 -70°; C3-C4-C6-C7 -173°; C4-C6-C7-C8 -78° | 0.000
2: C1-S2-C3-C4 72°; S2-C3-C4-N5 -172°; C3-C4-N5-H17 -177°; C3-C4-C6-C7 -149°; C4-C6-C7-C8 -174° | 0.040
3: C1-S2-C3-C4 -71°; S2-C3-C4-N5 -55°; C3-C4-N5-H17 -69°; C3-C4-C6-C7 -64°; C4-C6-C7-C8 84° | 0.082
4: C1-S2-C3-C4 169°; S2-C3-C4-N5 -68°; C3-C4-N5-H17 167°; C3-C4-C6-C7 -172°; C4-C6-C7-C8 48° | 0.083
5: C1-S2-C3-C4 171°; S2-C3-C4-N5 -67°; C3-C4-N5-H17 48°; C3-C4-C6-C7 -98°; C4-C6-C7-C8 56° | 0.085

### C[Si](C)(C)c1cccc(COc2ccccc2)c1

1: C1-Si2-C5-C6 8°; C8-C9-C10-O11 160°; C9-C10-O11-C12 -71°; C10-O11-C12-C13 -2° | 0.000
2: C1-Si2-C5-C6 -66°; C8-C9-C10-O11 -157°; C9-C10-O11-C12 71°; C10-O11-C12-C13 -178° | 0.005
3: C1-Si2-C5-C6 31°; C8-C9-C10-O11 157°; C9-C10-O11-C12 -73°; C10-O11-C12-C13 2° | 0.009
4: C1-Si2-C5-C6 -117°; C8-C9-C10-O11 -34°; C9-C10-O11-C12 -72°; C10-O11-C12-C13 0° | 0.015
5: C1-Si2-C5-C6 -61°; C8-C9-C10-O11 -26°; C9-C10-O11-C12 -75°; C10-O11-C12-C13 5° | 0.016

### NN[C@]12CNCCC[C@H]1CCN[C@H](OCCS)C2

1: H19-N1-N2-C3 92°; N1-N2-C3-C4 74°; N12-C13-O14-C15 59°; C13-O14-C15-C16 176°; O14-C15-C16-S17 59°; hydrogen bond N2-H···O14 1.99 Å | 0.000
2: H19-N1-N2-C3 139°; N1-N2-C3-C4 -57°; N12-C13-O14-C15 81°; C13-O14-C15-C16 85°; O14-C15-C16-S17 54°; hydrogen bond N2-H···O14 2.25 Å | 0.051
3: H19-N1-N2-C3 -80°; N1-N2-C3-C4 -45°; N12-C13-O14-C15 63°; C13-O14-C15-C16 175°; O14-C15-C16-S17 -66°; hydrogen bond N1-H···N5 2.28 Å | 0.084
4: H19-N1-N2-C3 -46°; N1-N2-C3-C4 167°; N12-C13-O14-C15 71°; C13-O14-C15-C16 87°; O14-C15-C16-S17 -177°; hydrogen bond N1-H···O14 2.25 Å; hydrogen bond N2-H···N5 2.16 Å | 0.101
5: H19-N1-N2-C3 -91°; N1-N2-C3-C4 -65°; N12-C13-O14-C15 -58°; C13-O14-C15-C16 105°; O14-C15-C16-S17 61° | 0.187

### NN[C@]12CNCCC[C@H]1CCN[C@@H](OCCS)C2

1: H19-N1-N2-C3 -98°; N1-N2-C3-C4 -68°; N12-C13-O14-C15 -75°; C13-O14-C15-C16 169°; O14-C15-C16-S17 -66° | 0.000
2: H19-N1-N2-C3 85°; N1-N2-C3-C4 -64°; N12-C13-O14-C15 -163°; C13-O14-C15-C16 169°; O14-C15-C16-S17 -64° | 0.056
3: H19-N1-N2-C3 -18°; N1-N2-C3-C4 -172°; N12-C13-O14-C15 -67°; C13-O14-C15-C16 179°; O14-C15-C16-S17 -65°; hydrogen bond N1-H···N12 2.25 Å | 0.116
4: H19-N1-N2-C3 -149°; N1-N2-C3-C4 -49°; N12-C13-O14-C15 -59°; C13-O14-C15-C16 -62°; O14-C15-C16-S17 -48° | 0.200
5: H19-N1-N2-C3 88°; N1-N2-C3-C4 -52°; N12-C13-O14-C15 -72°; C13-O14-C15-C16 -89°; O14-C15-C16-S17 -176° | 0.223

### NN[C@]12CNCCC[C@@H]1CCN[C@H](OCCS)C2

1: H19-N1-N2-C3 93°; N1-N2-C3-C4 62°; N12-C13-O14-C15 154°; C13-O14-C15-C16 173°; O14-C15-C16-S17 -64°; hydrogen bond N1-H···N5 2.09 Å | 0.000
2: H19-N1-N2-C3 153°; N1-N2-C3-C4 -67°; N12-C13-O14-C15 68°; C13-O14-C15-C16 169°; O14-C15-C16-S17 -65° | 0.052
3: H19-N1-N2-C3 73°; N1-N2-C3-C4 -52°; N12-C13-O14-C15 58°; C13-O14-C15-C16 167°; O14-C15-C16-S17 -67°; hydrogen bond N1-H···N5 2.26 Å; hydrogen bond N1-H···O14 2.25 Å; hydrogen bond N2-H···N12 2.23 Å | 0.077
4: H19-N1-N2-C3 -94°; N1-N2-C3-C4 -175°; N12-C13-O14-C15 -62°; C13-O14-C15-C16 163°; O14-C15-C16-S17 179° | 0.135
5: H19-N1-N2-C3 -89°; N1-N2-C3-C4 171°; N12-C13-O14-C15 67°; C13-O14-C15-C16 -105°; O14-C15-C16-S17 -63°; hydrogen bond N1-H···N12 2.15 Å | 0.138